**Bond lengths and angles, calculated (gas phase, atoms numbered as in the SMILES, hydrogens last)**

**C1C[C@@H]2CSC[C@@H]3CSCO[C@]32CO1**

bond: length (Å)
C1-C2: 1.515
C2-C3: 1.529
C3-C4: 1.526
C4-S5: 1.805
S5-C6: 1.819
C6-C7: 1.532
C7-C8: 1.530
C8-S9: 1.805
S9-C10: 1.808
C10-O11: 1.401
O11-C12: 1.436
C12-C13: 1.531
C13-O14: 1.411
O14-C1: 1.429
C12-C3: 1.551
C12-C7: 1.537

angle: value (degrees)
C2-C1-O14: 112.2
C1-C2-C3: 110.7
C2-C3-C4: 111.6
C2-C3-C12: 110.4
C4-C3-C12: 113.8
C3-C4-S5: 112.7
C4-S5-C6: 98.2
S5-C6-C7: 114.4
C6-C7-C8: 107.8
C6-C7-C12: 113.4
C8-C7-C12: 113.2
C7-C8-S9: 112.4
C8-S9-C10: 95.2
S9-C10-O11: 112.6

**C1C[C@@H]2CSC[C@H]3CSCO[C@]32CO1**

bond: length (Å)
C1-C2: 1.517
C2-C3: 1.528
C3-C4: 1.523
C4-S5: 1.806
S5-C6: 1.803
C6-C7: 1.531
C7-C8: 1.539
C8-S9: 1.820
S9-C10: 1.799
C10-O11: 1.408
O11-C12: 1.438
C12-C13: 1.536
C13-O14: 1.412
O14-C1: 1.418
C12-C3: 1.538
C12-C7: 1.536

angle: value (degrees)
C2-C1-O14: 111.0
C1-C2-C3: 111.1
C2-C3-C4: 112.7
C2-C3-C12: 111.5
C4-C3-C12: 112.6
C3-C4-S5: 113.1
C4-S5-C6: 96.7
S5-C6-C7: 113.1
C6-C7-C8: 111.2
C6-C7-C12: 114.2
C8-C7-C12: 112.7
C7-C8-S9: 114.6
C8-S9-C10: 98.4
S9-C10-O11: 115.3

**O=C(O)C[C@@H](O)C(=O)Cc1ccco1**

bond: length (Å)
O1=C2: 1.205
C2-O3: 1.342
C2-C4: 1.502
C4-C5: 1.522
C5-O6: 1.401
C5-C7: 1.527
C7=O8: 1.210
C7-C9: 1.517
C9-C10: 1.487
C10:C11: 1.356
C11:C12: 1.433
C12:C13: 1.353
C13:O14: 1.363
O14:C10: 1.366

angle: value (degrees)
O1-C2-O3: 122.9
O1-C2-C4: 124.3
O3-C2-C4: 112.8
C2-C4-C5: 111.4
C4-C5-O6: 109.1
C4-C5-C7: 114.7
O6-C5-C7: 109.5
C5-C7-O8: 118.8
C5-C7-C9: 119.3
O8-C7-C9: 121.7
C7-C9-C10: 112.4
C9-C10-C11: 132.9
C9-C10-O14: 117.0
C11-C10-O14: 110.0

**CSC=C=CC(N)=O**

bond: length (Å)
C1-S2: 1.796
S2-C3: 1.753
C3=C4: 1.309
C4=C5: 1.311
C5-C6: 1.494
C6-N7: 1.359
C6=O8: 1.216

angle: value (degrees)
C1-S2-C3: 100.2
S2-C3-C4: 125.6
C3-C4-C5: 176.6
C4-C5-C6: 123.5
C5-C6-N7: 116.0
C5-C6-O8: 120.9
N7-C6-O8: 123.1

**C/N=C/CC1CC1**

bond: length (Å)
C1-N2: 1.450
N2=C3: 1.268
C3-C4: 1.496
C4-C5: 1.508
C5-C6: 1.503
C6-C7: 1.505
C7-C5: 1.500

angle: value (degrees)
C1-N2-C3: 117.0
N2-C3-C4: 122.2
C3-C4-C5: 111.5
C4-C5-C6: 119.2
C4-C5-C7: 119.6
C6-C5-C7: 60.2
C5-C6-C7: 59.8
C6-C7-C5: 60.0